## Electron affinities of radicals (calculated, gas phase, 298.15 K, machine-learned potential, ±2 kJ/mol)

radical	anion	electron affinity (kJ/mol)
C=CC[N]C(=O)CC(C)=O	C=CC[N-]C(=O)CC(C)=O	309.7
C=CCNC(=O)[CH]C(C)=O	C=CCNC(=O)[CH-]C(C)=O	272.8
[CH2]C(=O)CC(=O)NCC=C	C=CCNC(=O)CC([CH2-])=O	249.8
C=CC[N]C(=O)CC=C	C=CC[N-]C(=O)CC=C	282.2
C=C[CH]C(=O)NCC=C	C=C[CH-]C(=O)NCC=C	163.9
C=CC[N]C(=O)CC=O	C=CC[N-]C(=O)CC=O	314.7
C=CCNC(=O)[CH]C=O	C=CCNC(=O)[CH-]C=O	281.5
C=CC[N]C(=O)CCC	C=CC[N-]C(=O)CCC	269.4
C=CCNC(=O)[CH]CC	C=CCNC(=O)[CH-]CC	143.6
C=CC[N]C(=O)CCl	C=CC[N-]C(=O)CCl	300.9
C=CCNC(=O)[CH]Cl	C=CCNC(=O)[CH-]Cl	173.5
C=CC[N]C(=O)CF	C=CC[N-]C(=O)CF	297.8
C=CCNC(=O)[CH]F	C=CCNC(=O)[CH-]F	145.5
C=CC[N]C(=O)CN=[N+]=[N-]	C=CC[N-]C(=O)CN=[N+]=[N-]	311.0
C=CCNC(=O)[CH]N=[N+]=[N-]	C=CCNC(=O)[CH-]N=[N+]=[N-]	166.5
C=CC[N]C(=O)COC	C=CC[N-]C(=O)COC	284.5
C=CCNC(=O)[CH]OC	C=CCNC(=O)[CH-]OC	114.6